**Enthalpies of homolysis, computed (gas phase, 298.15 K, machine-learned potential, ±0.018 eV)**

**NCC=NCBr**

bond	radicals formed	enthalpy of homolysis (eV)
N-H	[NH]CC=NCBr + hydrogen atom ([H])	4.366
C-H	NC[C]=NCBr + hydrogen atom ([H])	4.241
C-H	NCC=N[CH]Br + hydrogen atom ([H])	3.789
C-C	[CH2]N + [CH]=NCBr	3.697
C-N	amino radical ([NH2]) + [CH2]C=NCBr	3.235
C-N	[N]=CCN + [CH2]Br	3.217
C-H	N[CH]C=NCBr + hydrogen atom ([H])	3.179
C-Br	[CH2]N=CCN + bromine atom ([Br])	2.541

**CCCCCCC(=O)O**

bond	radicals formed	enthalpy of homolysis (eV)
C-O	CCCCCC[C]=O + hydroxyl radical ([OH])	4.722
O-H	CCCCCCC([O])=O + hydrogen atom ([H])	4.720
C-H	[CH2]CCCCCC(=O)O + hydrogen atom ([H])	4.382
C-H	CCCC[CH]CC(=O)O + hydrogen atom ([H])	4.317
C-H	CCC[CH]CCC(=O)O + hydrogen atom ([H])	4.285
C-H	CC[CH]CCCC(=O)O + hydrogen atom ([H])	4.274
C-H	C[CH]CCCCC(=O)O + hydrogen atom ([H])	4.247
C-H	CCCCC[CH]C(=O)O + hydrogen atom ([H])	4.075
C-C	[CH2]CCCCC + O=[C]O	4.018
C-C	methyl radical ([CH3]) + [CH2]CCCCC(=O)O	3.853
C-C	[CH2]CCC + [CH2]CC(=O)O	3.843
C-C	[CH2]CC + [CH2]CCC(=O)O	3.837
C-C	ethyl radical ([CH2]C) + [CH2]CCCC(=O)O	3.811
C-C	[CH2]CCCC + [CH2]C(=O)O	3.708

**C=CC(F)Cl**

bond	radicals formed	enthalpy of homolysis (eV)
C-H	[CH]=CC(F)Cl + hydrogen atom ([H])	4.852
C-H	C=[C]C(F)Cl + hydrogen atom ([H])	4.794
C-C	vinyl radical ([CH]=C) + F[CH]Cl	4.386
C-F	C=C[CH]Cl + fluorine atom ([F])	4.212
C-H	C=C[C](F)Cl + hydrogen atom ([H])	3.734
C-Cl	C=C[CH]F + chlorine atom ([Cl])	3.022